Computed geometry (gas phase, Å, at the energy minimum)

41
C13H18F3N5O2
H -1.879 -3.994 3.307
F 2.780 0.265 -2.053
H -1.776 2.627 0.897
C -0.224 -1.640 2.367
H -1.038 1.129 -1.429
C -1.321 -3.706 2.415
N -2.909 4.669 -1.260
H 0.389 -4.818 3.225
H 0.387 -2.558 4.211
C 0.716 0.017 -0.905
C 0.637 -2.624 3.152
N -3.143 3.889 -0.173
H 0.662 -2.081 0.515
H -1.703 -4.256 1.557
C 0.331 3.397 -0.935
C -0.003 -0.007 -2.953
N -1.071 3.745 -0.773
C -0.022 1.041 -1.820
C 0.158 -3.951 2.611
H -0.408 -0.700 2.875
C 2.221 0.157 -0.818
F 2.564 1.280 -0.131
C 0.534 2.424 -2.089
N -1.674 4.588 -1.628
H -0.572 -1.629 -1.576
N 0.369 -1.310 1.093
C 0.319 -1.101 -1.912
O -0.355 0.843 1.075
C 0.174 -0.097 0.509
H 0.666 2.969 0.006
H 2.690 -0.693 -0.319
H 1.598 2.373 -2.319
F 0.758 -4.162 1.360
H 0.828 0.153 -3.637
H -0.923 -0.127 -3.519
H 0.868 4.325 -1.117
H 0.036 2.832 -2.971
H 1.704 -2.470 3.023
H 1.092 -1.823 -2.169
C -1.988 3.325 0.109
O -1.471 -2.302 2.199

Structure: O=C(N[C@@H]1C[C@H](F)CO1)[C@@]1(C(F)F)CC[C@@H]1CCn1cnnn1

43
C13H19Br2N7OS
H -0.553 -0.266 -0.814
H -3.146 -0.308 2.580
C 0.771 -0.113 -2.791
H 2.918 -2.695 -4.335
C 1.290 0.569 -0.445
C 0.820 -1.649 -2.738
H 3.046 1.976 -1.455
H -1.782 1.176 5.644
N 0.129 -0.095 -0.094
Br -1.342 2.764 1.956
C -0.392 0.045 1.221
C 3.265 -2.209 -3.417
H -0.270 0.218 -2.732
C -3.566 1.528 4.515
Br -2.889 0.839 -0.005
C -2.230 0.944 4.682
H 4.705 -0.941 -4.384
C -1.155 -1.124 1.873
N -5.455 2.132 3.728
C 2.166 -2.261 -2.362
H 0.408 0.398 1.869
N -4.383 1.451 3.431
H 4.103 -2.802 -3.048
N -5.257 2.590 4.951
N 1.565 0.585 -1.791
H -5.938 3.162 5.423
N -4.108 2.250 5.494
H -0.578 -1.760 2.537
H 1.993 -3.311 -2.121
H 0.085 -2.003 -2.013
H 1.132 0.237 -3.755
C -1.640 0.927 1.483
H -1.696 -1.716 1.138
S 4.269 0.199 -2.363
C -2.080 -0.105 2.575
C 3.803 -0.826 -3.784
H 3.098 -0.257 -4.390
H 2.530 -1.793 -1.445
C 2.784 1.232 -2.202
H 0.492 -2.023 -3.712
N -1.548 0.234 3.876
O 2.024 1.081 0.383
H 2.612 1.718 -3.161

Structure: O=C(N[C@@H]1C[C@@H](/N=C\c2nn[nH]n2)C1(Br)Br)N1CCCCCSC1